Deprotonation enthalpies of CC=C=CS, computed (isolated molecules, 298.15 K, ±0.017 eV)

ion formed: atom; deprotonation enthalpy (eV)
- CC=C=C[S-]: S; 14.924